Tautomeric equilibria (calculated, isolated molecules, 298.15 K, from a machine-learned potential, ±0.4 kcal/mol)

tautomer A               tautomer B               ΔH (A to B) (kcal/mol)  ΔG (A to B) (kcal/mol)
[O-][N+](O)=C(O)C(O)=CO  O=C(CO)C(O)[N+](=O)[O-]  -12.3                   -11.2
O=CC(O)C(O)=[N+]([O-])O  O=C(CO)C(O)[N+](=O)[O-]  -12.4                   -12.3
O=[N+]([O-])C(O)=C(O)CO  O=C(CO)C(O)[N+](=O)[O-]  -5.1                    -5.2
O=[N+]([O-])C(O)C(O)=CO  O=C(CO)C(O)[N+](=O)[O-]  -5.3                    -5.2